# Conformers (computed, isolated molecules, atoms numbered as in the SMILES, hydrogens last, ±0.1 kcal/mol)

## CC(=O)O[C@H](CCl)C(C)C

| conformer | shape | energy above the lowest (kcal/mol) |
| --- | --- | --- |
| 1 | C1-C2-O4-C5 -180°; C2-O4-C5-C6 -78°; O4-C5-C6-Cl7 -66°; O4-C5-C8-C9 175° | 0.00 |
| 2 | C1-C2-O4-C5 -178°; C2-O4-C5-C6 -83°; O4-C5-C6-Cl7 -180°; O4-C5-C8-C9 63° | 0.45 |
| 3 | C1-C2-O4-C5 178°; C2-O4-C5-C6 -150°; O4-C5-C6-Cl7 69°; O4-C5-C8-C9 -169° | 1.08 |
| 4 | C1-C2-O4-C5 -179°; C2-O4-C5-C6 -82°; O4-C5-C6-Cl7 155°; O4-C5-C8-C9 174° | 2.44 |
| 5 | C1-C2-O4-C5 177°; C2-O4-C5-C6 -71°; O4-C5-C6-Cl7 -42°; O4-C5-C8-C9 62° | 2.54 |

## C=Cc1ccc2ccc(CN)nc2c1

| conformer | shape | energy above the lowest (kcal/mol) |
| --- | --- | --- |
| 1 | C1-C2-C3-C4 1°; C8-C9-C10-N11 -163°; C9-C10-N11-H24 66° | 0.00 |
| 2 | C1-C2-C3-C4 2°; C8-C9-C10-N11 -39°; C9-C10-N11-H24 -71° | 0.36 |
| 3 | C1-C2-C3-C4 -178°; C8-C9-C10-N11 175°; C9-C10-N11-H24 -60° | 0.70 |
| 4 | C1-C2-C3-C4 173°; C8-C9-C10-N11 167°; C9-C10-N11-H24 49° | 0.71 |
| 5 | C1-C2-C3-C4 179°; C8-C9-C10-N11 -42°; C9-C10-N11-H24 171° | 1.12 |

## [N-]=[N+]=Cc1ccc(C(N)=O)cc1

| conformer | shape | energy above the lowest (kcal/mol) |
| --- | --- | --- |
| 1 | N2-C3-C4-C5 180°; C6-C7-C8-N9 -162°; C7-C8-N9-H16 23° | 0.00 |
| 2 | N2-C3-C4-C5 -1°; C6-C7-C8-N9 162°; C7-C8-N9-H16 -23° | 0.09 |

## C=C[C@H](Cl)CC[C@H]1CO1

| conformer | shape | energy above the lowest (kcal/mol) |
| --- | --- | --- |
| 1 | C1-C2-C3-Cl4 -119°; C2-C3-C5-C6 -178°; C3-C5-C6-C7 175°; C5-C6-C7-C8 -143° | 0.00 |
| 2 | C1-C2-C3-Cl4 -118°; C2-C3-C5-C6 -66°; C3-C5-C6-C7 -180°; C5-C6-C7-C8 -143° | 0.39 |
| 3 | C1-C2-C3-Cl4 -113°; C2-C3-C5-C6 -64°; C3-C5-C6-C7 -67°; C5-C6-C7-C8 103° | 0.67 |
| 4 | C1-C2-C3-Cl4 -119°; C2-C3-C5-C6 -177°; C3-C5-C6-C7 177°; C5-C6-C7-C8 93° | 0.71 |
| 5 | C1-C2-C3-Cl4 -118°; C2-C3-C5-C6 -61°; C3-C5-C6-C7 -61°; C5-C6-C7-C8 -132° | 0.76 |

## COc1ccncc1OC(C)=O

| conformer | shape | energy above the lowest (kcal/mol) |
| --- | --- | --- |
| 1 | C1-O2-C3-C4 4°; C7-C8-O9-C10 -114°; C8-O9-C10-C11 -174° | 0.00 |
| 2 | C1-O2-C3-C4 -5°; C7-C8-O9-C10 112°; C8-O9-C10-C11 175° | 0.03 |

## CN(C)[C@@H]1C=C[C@H](CF)C=C1

| conformer | shape | energy above the lowest (kcal/mol) |
| --- | --- | --- |
| 1 | C1-N2-C4-C5 70°; C6-C7-C8-F9 173° | 0.00 |
| 2 | C1-N2-C4-C5 -179°; C6-C7-C8-F9 62° | 2.55 |
| 3 | C1-N2-C4-C5 -178°; C6-C7-C8-F9 -63° | 4.84 |